Computed enthalpies of isomers of C18H24N4O (gas phase, 298.15 K, ±4 kJ/mol):

isomer	relative enthalpy (kJ/mol)
C#C[C@H]1COC[C@H]2CN[C@H](CC[C@@H]3CCc4ncnnc43)C[C@@H]21	366
C[C@H](c1cnncn1)[C@@]1(Oc2ccccc2)CCCCNCC1	254
CCc1cc(/N=N/[C@H]2CCN[C@@H](CNc3ccccc3)C2)co1	253
c1ccc([C@H](CCC[C@@]23CCC[C@@H]2OCC3)c2cnn[nH]2)nc1	167
CC[C@H](CN(C)C)N(Cc1ccccc1)C(=O)c1cnccn1	149
O[C@H](c1cccc2cccnc12)[C@@]1(N[C@H]2CCCN2)CCCN1	86
O=C(Nc1[nH]cc2cnccc12)N[C@]12CCCCC[C@@H]1CCC2	14
CC[C@H]1C[C@@](CCCc2nnc[nH]2)(NC(C)=O)c2ccccc21	0